Conformers (computed, gas phase, atoms numbered as in the SMILES, hydrogens last, ±0.1 kcal/mol)

**Cc1ccc([C@H](O)ON[C@H]2N[C@@H](C#N)S[C@@H]2N)n1C(C)(C)C**

conformer: shape | relative energy (kcal/mol)
- 1: C4-C5-C6-O7 10°; C5-C6-O7-H29 170°; C5-C6-O8-N9 179°; C6-O8-N9-C10 -124°; O8-N9-C10-N11 -177° | 0.00
- 2: C4-C5-C6-O7 107°; C5-C6-O7-H29 -57°; C5-C6-O8-N9 -173°; C6-O8-N9-C10 -124°; O8-N9-C10-N11 76° | 0.27
- 3: C4-C5-C6-O7 7°; C5-C6-O7-H29 -54°; C5-C6-O8-N9 69°; C6-O8-N9-C10 123°; O8-N9-C10-N11 63° | 0.83
- 4: C4-C5-C6-O7 10°; C5-C6-O7-H29 172°; C5-C6-O8-N9 177°; C6-O8-N9-C10 -124°; O8-N9-C10-N11 -178° | 0.84
- 5: C4-C5-C6-O7 32°; C5-C6-O7-H29 -59°; C5-C6-O8-N9 -174°; C6-O8-N9-C10 178°; O8-N9-C10-N11 50°; hydrogen bond O7-H···N14 2.29 Å | 1.46

**Cc1ccc([C@H](O)ON[C@@H]2N[C@@H](C#N)S[C@H]2N)n1C(C)(C)C**

- 1: C4-C5-C6-O7 11°; C5-C6-O7-H29 -66°; C5-C6-O8-N9 39°; C6-O8-N9-C10 94°; O8-N9-C10-N11 -87°; hydrogen bond O7-H···N11 1.96 Å | 0.00
- 2: C4-C5-C6-O7 106°; C5-C6-O7-H29 -43°; C5-C6-O8-N9 -167°; C6-O8-N9-C10 155°; O8-N9-C10-N11 53° | 2.99
- 3: C4-C5-C6-O7 -127°; C5-C6-O7-H29 166°; C5-C6-O8-N9 -171°; C6-O8-N9-C10 133°; O8-N9-C10-N11 62° | 3.13
- 4: C4-C5-C6-O7 12°; C5-C6-O7-H29 167°; C5-C6-O8-N9 180°; C6-O8-N9-C10 140°; O8-N9-C10-N11 178° | 3.42
- 5: C4-C5-C6-O7 103°; C5-C6-O7-H29 -176°; C5-C6-O8-N9 172°; C6-O8-N9-C10 -139°; O8-N9-C10-N11 65° | 3.71

**CCOc1cnnnc1OCC**

- 1: C1-C2-O3-C4 -180°; C2-O3-C4-C5 0°; N8-C9-O10-C11 0°; C9-O10-C11-C12 -180° | 0.00
- 2: C1-C2-O3-C4 179°; C2-O3-C4-C5 0°; N8-C9-O10-C11 -1°; C9-O10-C11-C12 -81° | 0.35
- 3: C1-C2-O3-C4 -79°; C2-O3-C4-C5 -2°; N8-C9-O10-C11 0°; C9-O10-C11-C12 -180° | 1.09
- 4: C1-C2-O3-C4 -79°; C2-O3-C4-C5 -2°; N8-C9-O10-C11 -2°; C9-O10-C11-C12 -81° | 1.45

**CP(C)c1ccc(B(O)O)cc1**

- 1: C1-P2-C4-C5 10°; C6-C7-B8-O9 -178°; C7-B8-O9-H21 0°; C7-B8-O10-H22 -180° | 0.00
- 2: C1-P2-C4-C5 11°; C6-C7-B8-O9 180°; C7-B8-O9-H21 180°; C7-B8-O10-H22 180° | 2.04
- 3: C1-P2-C4-C5 -173°; C6-C7-B8-O9 -153°; C7-B8-O9-H21 5°; C7-B8-O10-H22 5° | 2.56